Tautomeric equilibria, calculated (gas phase, 298.15 K, from a machine-learned potential, ±2 kJ/mol):

tautomer A	tautomer B	ΔH (A to B) (kJ/mol)	ΔG (A to B) (kJ/mol)
O=C(CF)C1CO1	OC(CF)=C1CO1	76.0	74.0
O=C(CF)C1CO1	OC(=CF)C1CO1	31.7	32.4
Nc1ccc(C=CC=C=O)cc1	N=C1C=CC(=CCC=C=O)C=C1	95.2	96.0
Nc1ccc(C=CC=C=O)cc1	Nc1ccc(C=CC#CO)cc1	130.0	123.8
Nc1ccc(C=CC=C=O)cc1	N=C1C=CC(=CCC#CO)C=C1	222.0	218.8